Relaxed molecules, computed positions (Å). Atoms in no particular order

atom  x (Å)  y (Å)  z (Å)
H1    1.20   1.70   1.18
H2    -2.11  -0.36  -0.48
C3    0.34   1.30   -0.76
O4    1.30   -1.28  1.64
N5    -0.15  -1.06  -0.10
H6    1.06   3.17   -1.56
H7    1.41   1.78   -2.59
H8    -0.49  1.22   1.25
H9    1.74   -0.29  -0.36
H10   -0.07  2.84   0.70
H11   -1.24  -3.15  1.31
H12   -0.27  -2.77  2.76
C13   0.24   1.79   0.68
H14   2.34   2.05   -1.11
C15   1.35   2.12   -1.55
C16   -1.47  -1.22  -0.68
C17   0.76   -0.17  -0.81
H18   -1.96  -2.11  -0.30
Br19  -2.24  -1.27  2.59
C20   0.21   -1.51  1.13
H21   -0.64  1.40   -1.24
H22   0.81   -0.51  -1.85
H23   -1.36  -1.33  -1.76
C24   -0.78  -2.36  1.90

Bonds of each atom but hydrogen, with their lengths:
C3: C13 1.52, C15 1.52, C17 1.53, H21 1.10
O4: C20 1.23
N5: C16 1.45, C17 1.46, C20 1.36
C13: H1 1.09, C3 1.52, H8 1.09, H10 1.09
C15: C3 1.52, H6 1.09, H7 1.10, H14 1.09
C16: H2 1.09, N5 1.45, H18 1.08, H23 1.09
C17: C3 1.53, N5 1.46, H9 1.09, H22 1.10
Br19: C24 1.95
C20: O4 1.23, N5 1.36, C24 1.52
C24: H11 1.09, H12 1.08, Br19 1.95, C20 1.52

Double bond: O4=C20

SMILES: CC(C)CN(C)C(=O)CBr

Atoms in the order of the SMILES: C13, C3, C15, C17, N5, C16, C20, O4, C24, Br19


atom  x (Å)  y (Å)  z (Å)
H1    1.70   1.34   0.73
H2    -1.33  -2.38  -0.28
Cl3   -0.06  -2.66  1.68
H4    -1.98  -1.45  1.10
H5    0.02   1.65   -1.77
O6    -0.13  0.43   0.99
C7    -1.09  -1.73  0.56
H8    1.62   0.92   -1.61
C9    0.63   0.98   -1.16
H10   0.28   2.39   0.51
C11   -0.37  -0.53  0.06
N12   0.01   -0.35  -1.13
C13   0.69   1.41   0.32

Bonds of each atom but hydrogen, with their lengths:
Cl3: C7 1.78
O6: C11 1.36, C13 1.44
C7: H2 1.09, Cl3 1.78, H4 1.08, C11 1.49
C9: H5 1.09, H8 1.09, N12 1.47, C13 1.54
C11: O6 1.36, C7 1.49, N12 1.26
N12: C9 1.47, C11 1.26
C13: H1 1.09, O6 1.44, C9 1.54, H10 1.08

Double bond: C11=N12

SMILES: ClCC1=NCCO1

Atoms in the order of the SMILES: Cl3, C7, C11, N12, C9, C13, O6


atom  x (Å)  y (Å)  z (Å)
H1    2.01   -0.70  -0.30
O2    -1.55  1.69   -0.97
H3    -0.70  -1.46  3.56
H4    0.94   2.63   -1.29
H5    0.91   1.56   0.12
C6    0.93   -3.50  2.60
C7    -0.61  -1.45  2.47
C8    -1.69  1.69   0.44
H9    0.00   0.66   2.27
H10   -1.40  -2.10  2.09
H11   3.02   1.29   -1.03
O12   1.59   -1.48  1.52
C13   0.90   1.58   -0.97
C14   -0.42  0.98   -1.46
H15   -2.66  2.15   0.62
H16   -2.15  2.25   -3.20
H17   -0.46  -0.06  -1.11
H18   0.71   -3.59  3.66
C19   -1.64  0.31   1.03
C20   2.13   0.85   -1.48
H21   2.23   0.97   -2.56
H22   0.23   -4.15  2.07
H23   -2.36  -0.41  0.65
O24   2.08   -0.55  -1.25
C25   -0.73  -0.06  1.93
H26   -1.40  1.57   -4.76
H27   1.95   -3.82  2.39
H28   -0.93  2.31   0.92
C29   -0.51  0.96   -2.96
C30   -1.40  1.63   -3.68
H31   0.23   0.33   -3.45
C32   0.73   -2.08  2.13

Bonds of each atom but hydrogen, with their lengths:
O2: C8 1.42, C14 1.42
C6: H18 1.09, H22 1.09, H27 1.09, C32 1.51
C7: H3 1.09, H10 1.09, C25 1.50, C32 1.52
C8: O2 1.42, H15 1.09, C19 1.50, H28 1.09
O12: C32 1.21
C13: H4 1.10, H5 1.09, C14 1.53, C20 1.52
C14: O2 1.42, C13 1.53, H17 1.10, C29 1.50
C19: C8 1.50, H23 1.09, C25 1.33
C20: H11 1.09, C13 1.52, H21 1.09, O24 1.42
O24: H1 0.96, C20 1.42
C25: C7 1.50, H9 1.08, C19 1.33
C29: C14 1.50, C30 1.33, H31 1.09
C30: H16 1.09, H26 1.08, C29 1.33
C32: C6 1.51, C7 1.52, O12 1.21

Double bonds: O12=C32, C19=C25, C29=C30

C14 [C@@H]: H17, C13, O2 clockwise seen from C29
C19=C25 E: C8 and C7 on opposite sides

SMILES: C=C[C@@H](CCO)OC/C=C/CC(C)=O

Atoms in the order of the SMILES: C30, C29, C14, C13, C20, O24, O2, C8, C19, C25, C7, C32, C6, O12


atom  x (Å)  y (Å)  z (Å)
F1    0.24   -0.16  -3.47
H2    1.73   -0.89  0.45
H3    -1.08  0.41   0.13
C4    -0.26  -0.09  0.60
C5    -0.39  -0.46  1.88
O6    -2.52  0.40   2.04
F7    -0.77  0.99   -1.97
H8    0.35   -0.97  2.48
C9    1.27   -0.08  -1.39
O10   -1.64  -0.58  3.77
C11   0.97   -0.37  -0.12
N12   -1.61  -0.19  2.61
F13   1.05   1.73   -2.83
H14   2.24   -0.36  -1.78
C15   0.43   0.62   -2.40

Bonds of each atom but hydrogen, with their lengths:
F1: C15 1.34
C4: H3 1.07, C5 1.34, C11 1.45
C5: C4 1.34, H8 1.08, N12 1.45
O6: N12 1.23
F7: C15 1.33
C9: C11 1.34, H14 1.08, C15 1.49
O10: N12 1.22
C11: H2 1.08, C4 1.45, C9 1.34
N12: C5 1.45, O6 1.23, O10 1.22
F13: C15 1.34
C15: F1 1.34, F7 1.33, C9 1.49, F13 1.34

Double bonds: C4=C5, C9=C11, O10=N12

C5=C4 E: N12 and C11 on opposite sides
C11=C9 Z: C4 and C15 on the same side

SMILES: O=[N+]([O-])/C=C/C=C\C(F)(F)F

Atoms in the order of the SMILES: O10, N12, O6, C5, C4, C11, C9, C15, F13, F1, F7


atom  x (Å)  y (Å)  z (Å)
H1    -2.18  -2.16  2.80
C2    -0.26  1.89   -1.28
O3    1.30   1.06   1.38
C4    1.23   0.64   0.25
C5    0.71   -1.70  1.18
H6    -2.00  0.91   -1.74
O7    1.31   -1.31  -1.11
C8    1.19   1.53   -0.96
N9    -1.07  0.67   -1.42
H10   -0.67  2.46   -0.44
H11   1.63   1.01   -1.81
O12   -1.75  -0.82  0.88
H13   -0.66  0.07   -2.12
H14   0.93   -2.75  0.97
H15   -0.29  2.52   -2.17
H16   1.26   -1.39  2.06
B17   -0.84  -1.57  1.55
O18   -1.24  -2.28  2.64
H19   1.75   2.43   -0.75
H20   -1.45  -0.33  0.09
C21   1.11   -0.88  0.01

Bonds of each atom but hydrogen, with their lengths:
C2: C8 1.53, N9 1.47, H10 1.09, H15 1.09
O3: C4 1.21
C4: O3 1.21, C8 1.50, C21 1.54
C5: H14 1.09, H16 1.08, B17 1.60, C21 1.48
O7: C21 1.22
C8: C2 1.53, C4 1.50, H11 1.09, H19 1.08
N9: C2 1.47, H6 1.01, H13 1.01
O12: B17 1.36, H20 0.98
B17: C5 1.60, O12 1.36, O18 1.36
O18: H1 0.96, B17 1.36
C21: C4 1.54, C5 1.48, O7 1.22

Double bonds: O3=C4, O7=C21

SMILES: NCCC(=O)C(=O)CB(O)O

Atoms in the order of the SMILES: N9, C2, C8, C4, O3, C21, O7, C5, B17, O12, O18


atom  x (Å)  y (Å)  z (Å)
H1    -0.99  -0.94  1.86
C2    -1.22  5.15   0.56
H3    -1.42  1.48   1.89
H4    1.01   -1.10  -1.32
C5    1.38   -4.54  -1.00
C6    0.08   -1.99  0.41
H7    -1.76  5.78   1.26
F8    2.63   -4.99  -0.82
F9    0.71   -4.78  0.13
F10   0.83   -5.30  -1.95
H11   -1.67  5.19   -0.43
C12   0.85   -2.04  -0.82
H13   0.23   0.63   -0.53
C14   -0.71  2.88   0.36
H15   -0.18  5.45   0.50
C16   -0.31  0.47   0.39
O17   -0.11  3.12   -0.67
C18   1.40   -3.11  -1.42
C19   -0.86  1.55   0.97
H20   1.95   -2.97  -2.34
H21   -0.09  -2.92  0.94
O22   -1.32  3.82   1.09
C23   -0.43  -0.86  0.94

Bonds of each atom but hydrogen, with their lengths:
C2: H7 1.09, H11 1.09, H15 1.08, O22 1.44
C5: F8 1.34, F9 1.34, F10 1.34, C18 1.49
C6: C12 1.45, H21 1.08, C23 1.35
F8: C5 1.34
F9: C5 1.34
F10: C5 1.34
C12: H4 1.08, C6 1.45, C18 1.34
C14: O17 1.22, C19 1.47, O22 1.34
C16: H13 1.08, C19 1.34, C23 1.44
O17: C14 1.22
C18: C5 1.49, C12 1.34, H20 1.08
C19: H3 1.08, C14 1.47, C16 1.34
O22: C2 1.44, C14 1.34
C23: H1 1.08, C6 1.35, C16 1.44

Double bonds: C6=C23, C12=C18, C14=O17, C16=C19

C19=C16 E: C14 and C23 on opposite sides
C23=C6 Z: C16 and C12 on the same side
C12=C18 Z: C6 and C5 on the same side

SMILES: COC(=O)/C=C/C=C\C=C/C(F)(F)F

Atoms in the order of the SMILES: C2, O22, C14, O17, C19, C16, C23, C6, C12, C18, C5, F10, F8, F9


atom  x (Å)  y (Å)  z (Å)
H1    -0.78  -1.34  2.46
H2    0.20   -0.30  -2.26
C3    2.53   1.36   -1.22
H4    -1.14  2.22   0.24
C5    -1.82  -3.20  0.79
H6    -1.80  -3.93  -0.02
Br7   3.77   0.60   0.09
C8    1.19   1.57   -0.58
H9    0.48   0.70   1.89
H10   -0.31  3.47   1.19
C11   -1.03  -1.98  0.43
H12   2.49   0.64   -2.03
H13   -2.87  -2.95  0.97
H14   -0.92  3.87   -0.41
C15   0.42   0.35   -0.22
H16   -1.08  -2.33  -1.68
C17   -0.74  -1.67  -0.89
C18   -0.58  -1.11  1.43
C19   -0.47  3.08   0.19
C20   -0.02  -0.52  -1.22
H21   2.95   2.31   -1.54
C22   0.13   0.04   1.11
N23   0.83   2.78   -0.39
H24   -1.43  -3.67  1.69

Bonds of each atom but hydrogen, with their lengths:
C3: Br7 1.96, C8 1.50, H12 1.08, H21 1.09
C5: H6 1.09, C11 1.50, H13 1.09, H24 1.09
Br7: C3 1.96
C8: C3 1.50, C15 1.49, N23 1.28
C11: C5 1.50, C17 1.39, C18 1.40
C15: C8 1.49, C20 1.40, C22 1.40
C17: C11 1.39, H16 1.08, C20 1.40
C18: H1 1.07, C11 1.40, C22 1.39
C19: H4 1.09, H10 1.09, H14 1.09, N23 1.45
C20: H2 1.09, C15 1.40, C17 1.40
C22: H9 1.08, C15 1.40, C18 1.39
N23: C8 1.28, C19 1.45

Double bond: C8=N23
Aromatic bonds: C11:C17, C11:C18, C15:C20, C15:C22, C17:C20, C18:C22

N23=C8 E: C19 and C3 on opposite sides

SMILES: C/N=C(/CBr)c1ccc(C)cc1

Atoms in the order of the SMILES: C19, N23, C8, C3, Br7, C15, C20, C17, C11, C5, C18, C22


atom  x (Å)  y (Å)  z (Å)
C1    -0.34  0.40   -0.45
S2    1.68   -0.23  1.33
C3    0.22   -0.72  0.38
H4    -0.58  -1.06  1.04
H5    0.50   -1.55  -0.26
H6    -1.43  0.67   -1.95
H7    1.23   0.99   1.62
O8    -1.05  -0.09  -1.49
O9    -0.24  1.58   -0.23

Bonds of each atom but hydrogen, with their lengths:
C1: C3 1.50, O8 1.35, O9 1.20
S2: C3 1.81, H7 1.33
C3: C1 1.50, S2 1.81, H4 1.09, H5 1.08
O8: C1 1.35, H6 0.97
O9: C1 1.20

Double bond: C1=O9

SMILES: O=C(O)CS

Atoms in the order of the SMILES: O9, C1, O8, C3, S2